Electron affinities of radicals (calculated, isolated molecules, 298.15 K, ±2 kJ/mol)

| radical | anion | electron affinity (kJ/mol) |
| --- | --- | --- |
| [O]C(=O)c1cccc(OCCl)c1 | O=C([O-])c1cccc(OCCl)c1 | 362.3 |